Computed bonds broken and formed (isolated molecules, 298.15 K, bond dissociation enthalpies in kJ/mol, from a machine-learned potential, ±2 kJ/mol)

C=Cc1ccc(N)cc1 + C (methane) -> C=CC (propene) + Nc1ccccc1 (aniline); broken C-C in C=Cc1ccc(N)cc1 489.3, C-H in C (methane) 438.0; formed C-C in C=CC (propene) 423.0, C-H in Nc1ccccc1 (aniline) 475.5; ΔH 927.3 - 898.5 = 28.8 kJ/mol